A distorted molecule: computed forces (eV/Å, ±0.009) and positions (Å); atoms in the order of the SMILES, hydrogens last

**O=CC/C(O)=C/CF**

Energy above the relaxed shape: 3.783 eV

15
forces, positions
O -3.474 0.126 2.341 -2.212 -1.030 -1.130
C 3.002 -1.512 -4.841 -1.231 -0.969 -1.745
C -3.527 -4.406 0.855 0.187 -0.737 -1.258
C -4.895 -5.114 2.187 0.017 -0.146 0.055
O 8.380 5.703 2.610 -0.992 -0.692 1.067
C 6.710 5.368 5.046 0.703 0.837 0.346
C -11.565 2.175 -2.836 1.026 1.356 1.789
F 1.703 -2.963 0.623 0.629 2.889 1.667
H 0.212 0.609 0.574 -1.284 -1.303 -2.838
H 1.616 1.841 -1.447 0.673 -0.235 -1.999
H -0.285 1.547 0.483 0.574 -1.827 -1.299
H -5.873 -4.824 -5.072 -1.481 -1.143 0.546
H 0.329 0.776 -0.881 1.542 0.972 -0.291
H 3.044 0.990 -1.486 0.032 0.968 2.448
H 4.622 -0.318 1.844 1.849 1.170 2.283